Conformers of C=CC[C@H]1COC(=O)[C@H]1C1CCC1, computed (gas phase, atoms numbered as in the SMILES, hydrogens last, ±0.004 eV)

conformer: shape | ΔE (eV)
1: C1-C2-C3-C4 -117°; C2-C3-C4-C5 69°; C7-C9-C10-C11 -72° | 0.000
2: C1-C2-C3-C4 -116°; C2-C3-C4-C5 64°; C7-C9-C10-C11 46° | 0.019
3: C1-C2-C3-C4 126°; C2-C3-C4-C5 175°; C7-C9-C10-C11 -61° | 0.020
4: C1-C2-C3-C4 -115°; C2-C3-C4-C5 68°; C7-C9-C10-C11 -67° | 0.023
5: C1-C2-C3-C4 -116°; C2-C3-C4-C5 176°; C7-C9-C10-C11 -61° | 0.035